Conformers, computed (isolated molecules, atoms numbered as in the SMILES, hydrogens last, from a machine-learned potential, ±0.1 kcal/mol)

C[C@@H](CO[C@@H]1CC[C@@H](/C=N/O)C1)c1cccnc1:

{"conformer": "1", "shape": "C1-C2-C3-O4 -61°; C2-C3-O4-C5 175°; C3-O4-C5-C6 -173°; C7-C8-C9-N10 -124°; C9-N10-O11-H32 -180°", "energy_above_the_lowest_kcal_per_mol": 0.00}
{"conformer": "2", "shape": "C1-C2-C3-O4 -58°; C2-C3-O4-C5 -180°; C3-O4-C5-C6 -78°; C7-C8-C9-N10 109°; C9-N10-O11-H32 -179°", "energy_above_the_lowest_kcal_per_mol": 0.30}
{"conformer": "3", "shape": "C1-C2-C3-O4 60°; C2-C3-O4-C5 175°; C3-O4-C5-C6 -172°; C7-C8-C9-N10 123°; C9-N10-O11-H32 -180°", "energy_above_the_lowest_kcal_per_mol": 0.60}
{"conformer": "4", "shape": "C1-C2-C3-O4 -173°; C2-C3-O4-C5 -165°; C3-O4-C5-C6 -73°; C7-C8-C9-N10 113°; C9-N10-O11-H32 -179°", "energy_above_the_lowest_kcal_per_mol": 0.67}

C[C@@H](CO[C@@H]1CC[C@H](/C=N/O)C1)c1cccnc1:

{"conformer": "1", "shape": "C1-C2-C3-O4 56°; C2-C3-O4-C5 167°; C3-O4-C5-C6 -84°; C7-C8-C9-N10 8°; C9-N10-O11-H32 -179°", "energy_above_the_lowest_kcal_per_mol": 0.00}
{"conformer": "2", "shape": "C1-C2-C3-O4 60°; C2-C3-O4-C5 169°; C3-O4-C5-C6 -174°; C7-C8-C9-N10 123°; C9-N10-O11-H32 179°", "energy_above_the_lowest_kcal_per_mol": 0.45}
{"conformer": "3", "shape": "C1-C2-C3-O4 63°; C2-C3-O4-C5 174°; C3-O4-C5-C6 -72°; C7-C8-C9-N10 134°; C9-N10-O11-H32 -6°; hydrogen bond O11-H···N17 2.02 Å", "energy_above_the_lowest_kcal_per_mol": 0.48}
{"conformer": "4", "shape": "C1-C2-C3-O4 -59°; C2-C3-O4-C5 179°; C3-O4-C5-C6 -167°; C7-C8-C9-N10 119°; C9-N10-O11-H32 -180°", "energy_above_the_lowest_kcal_per_mol": 0.54}
{"conformer": "5", "shape": "C1-C2-C3-O4 -59°; C2-C3-O4-C5 -175°; C3-O4-C5-C6 -71°; C7-C8-C9-N10 122°; C9-N10-O11-H32 -180°", "energy_above_the_lowest_kcal_per_mol": 1.22}

C[C@@H](CO[C@@H]1CC[C@H](/C=N\O)C1)c1cccnc1:

{"conformer": "1", "shape": "C1-C2-C3-O4 -65°; C2-C3-O4-C5 178°; C3-O4-C5-C6 176°; C7-C8-C9-N10 172°; C9-N10-O11-H32 -177°", "energy_above_the_lowest_kcal_per_mol": 0.00}
{"conformer": "2", "shape": "C1-C2-C3-O4 -60°; C2-C3-O4-C5 179°; C3-O4-C5-C6 -76°; C7-C8-C9-N10 72°; C9-N10-O11-H32 179°", "energy_above_the_lowest_kcal_per_mol": 0.44}
{"conformer": "3", "shape": "C1-C2-C3-O4 -172°; C2-C3-O4-C5 -174°; C3-O4-C5-C6 -81°; C7-C8-C9-N10 166°; C9-N10-O11-H32 -178°", "energy_above_the_lowest_kcal_per_mol": 0.69}
{"conformer": "4", "shape": "C1-C2-C3-O4 -61°; C2-C3-O4-C5 179°; C3-O4-C5-C6 -75°; C7-C8-C9-N10 73°; C9-N10-O11-H32 179°", "energy_above_the_lowest_kcal_per_mol": 0.73}
{"conformer": "5", "shape": "C1-C2-C3-O4 -175°; C2-C3-O4-C5 -112°; C3-O4-C5-C6 -79°; C7-C8-C9-N10 163°; C9-N10-O11-H32 -178°", "energy_above_the_lowest_kcal_per_mol": 1.37}

C[C@@H](CO[C@H]1CC[C@@H](/C=N\O)C1)c1cccnc1:

{"conformer": "1", "shape": "C1-C2-C3-O4 -173°; C2-C3-O4-C5 -156°; C3-O4-C5-C6 78°; C7-C8-C9-N10 -73°; C9-N10-O11-H32 -177°", "energy_above_the_lowest_kcal_per_mol": 0.00}
{"conformer": "2", "shape": "C1-C2-C3-O4 -58°; C2-C3-O4-C5 -170°; C3-O4-C5-C6 -178°; C7-C8-C9-N10 -171°; C9-N10-O11-H32 178°", "energy_above_the_lowest_kcal_per_mol": 0.96}
{"conformer": "3", "shape": "C1-C2-C3-O4 -179°; C2-C3-O4-C5 -169°; C3-O4-C5-C6 69°; C7-C8-C9-N10 -80°; C9-N10-O11-H32 -177°", "energy_above_the_lowest_kcal_per_mol": 1.47}
{"conformer": "4", "shape": "C1-C2-C3-O4 -58°; C2-C3-O4-C5 -180°; C3-O4-C5-C6 80°; C7-C8-C9-N10 -122°; C9-N10-O11-H32 -180°", "energy_above_the_lowest_kcal_per_mol": 1.97}
{"conformer": "5", "shape": "C1-C2-C3-O4 58°; C2-C3-O4-C5 172°; C3-O4-C5-C6 73°; C7-C8-C9-N10 -133°; C9-N10-O11-H32 179°", "energy_above_the_lowest_kcal_per_mol": 2.38}

C[C@@H](CO[C@@H]1CCSCO1)[C@@H]1CCCCN1:

{"conformer": "1", "shape": "C1-C2-C3-O4 -156°; C2-C3-O4-C5 -175°; C3-O4-C5-C6 -170°; C1-C2-C11-C12 -169°; O4 on C5 equatorial; C2 on C11 equatorial", "energy_above_the_lowest_kcal_per_mol": 0.00}
{"conformer": "2", "shape": "C1-C2-C3-O4 -62°; C2-C3-O4-C5 -105°; C3-O4-C5-C6 -176°; C1-C2-C11-C12 67°; O4 on C5 equatorial; C2 on C11 equatorial", "energy_above_the_lowest_kcal_per_mol": 0.22}
{"conformer": "3", "shape": "C1-C2-C3-O4 -66°; C2-C3-O4-C5 170°; C3-O4-C5-C6 -173°; C1-C2-C11-C12 -70°; O4 on C5 equatorial; C2 on C11 equatorial", "energy_above_the_lowest_kcal_per_mol": 0.62}
{"conformer": "4", "shape": "C1-C2-C3-O4 -49°; C2-C3-O4-C5 -98°; C3-O4-C5-C6 -171°; C1-C2-C11-C12 -172°; O4 on C5 equatorial; C2 on C11 equatorial", "energy_above_the_lowest_kcal_per_mol": 1.21}
{"conformer": "5", "shape": "C1-C2-C3-O4 67°; C2-C3-O4-C5 176°; C3-O4-C5-C6 -172°; C1-C2-C11-C12 -174°", "energy_above_the_lowest_kcal_per_mol": 2.69}

C[C@@H](CO[C@@H]1CCSCO1)[C@H]1CCCCN1:

{"conformer": "1", "shape": "C1-C2-C3-O4 -173°; C2-C3-O4-C5 -178°; C3-O4-C5-C6 -173°; C1-C2-C11-C12 159°; O4 on C5 axial; C2 on C11 equatorial", "energy_above_the_lowest_kcal_per_mol": 0.00}
{"conformer": "2", "shape": "C1-C2-C3-O4 -60°; C2-C3-O4-C5 179°; C3-O4-C5-C6 -170°; C1-C2-C11-C12 53°", "energy_above_the_lowest_kcal_per_mol": 4.68}
{"conformer": "3", "shape": "C1-C2-C3-O4 -179°; C2-C3-O4-C5 -172°; C3-O4-C5-C6 70°; C1-C2-C11-C12 -66°; O4 on C5 equatorial; C2 on C11 equatorial", "energy_above_the_lowest_kcal_per_mol": 5.33}
{"conformer": "4", "shape": "C1-C2-C3-O4 -58°; C2-C3-O4-C5 -88°; C3-O4-C5-C6 -162°; C1-C2-C11-C12 -55°", "energy_above_the_lowest_kcal_per_mol": 5.36}
{"conformer": "5", "shape": "C1-C2-C3-O4 -55°; C2-C3-O4-C5 -74°; C3-O4-C5-C6 -155°; C1-C2-C11-C12 56°", "energy_above_the_lowest_kcal_per_mol": 5.98}